Computed geometry (isolated molecules, Å, at the energy minimum)

12
C5H5NO
C -0.380 -0.698 2.150
H -0.756 -1.465 -0.314
C 0.008 0.028 0.931
H -0.878 -1.670 1.978
C 0.738 1.405 -1.486
H 0.711 -0.566 -2.164
N 1.264 2.428 -1.379
H 0.502 0.984 1.049
C -0.258 -0.503 -0.264
O -0.183 -0.291 3.271
H -0.841 0.237 -2.179
C 0.071 0.110 -1.594

Structure: N#CC/C=C/C=O

12
C5H5NO
N -3.444 0.141 0.942
H 2.989 0.039 -0.826
C 1.050 -0.858 -0.354
H -0.885 1.218 -0.556
C -0.938 0.551 0.303
C -2.340 0.335 0.661
C 1.961 0.287 -0.518
H -0.438 1.083 1.112
H 1.463 -1.840 -0.543
H -0.824 -1.651 0.104
O 1.640 1.443 -0.335
C -0.235 -0.748 0.010

Structure: N#CC/C=C\C=O

21
C6H12FNO
C -0.972 -0.866 1.023
H -1.864 -0.741 -1.560
C -1.195 0.075 -1.284
C 0.784 0.724 0.098
H 1.238 -2.035 -0.051
H -0.724 2.242 0.388
C 0.575 -1.596 -0.795
N 1.870 0.185 0.963
H -1.811 0.899 -0.926
C 0.179 1.875 0.871
H 1.239 1.098 -0.823
H -0.290 -1.158 1.820
F 1.091 2.917 0.915
H 1.180 -1.289 -1.649
O 2.968 0.274 0.472
H -1.629 -0.082 1.400
H -1.596 -1.725 0.775
C -0.209 -0.414 -0.223
H -0.673 0.401 -2.184
H -0.041 1.585 1.897
H -0.117 -2.370 -1.128

Structure: CC(C)(C)[C@@H](CF)N=O